## Enthalpies of isomers of C9H18N2O (computed, isolated molecules, 298.15 K, from a machine-learned potential, ±0.5 kcal/mol)

isomer: enthalpy above the lowest of these (kcal/mol)
- CCN1CCC(NC(C)=O)CC1: 0.0
- CC(C)[C@@H]1C[C@H]2NCN(CO)[C@H]21: 34.8
- CC(=O)C1CCN(N(C)C)CC1: 40.3
- CO/C(CCN)=N/CC1CCC1: 43.0
- C=C[C@@H](N/C=C\COC)N(C)C: 63.8
- ON[C@@H]1CC[C@H]2CC[C@@H]2CNC1: 69.5